## Computed geometry of CCc1ccc2ccc(CC)nc2c1, C13H15N (isolated molecules, Å, at the energy minimum)

29
CCc1ccc2ccc(CC)nc2c1
C -3.0392 -2.5600 -1.9746
C -3.3036 -1.4043 -1.0107
C -2.0855 -1.0608 -0.1993
C -1.7022 -1.9038 0.8757
C -0.5771 -1.6445 1.6121
C 0.2321 -0.5229 1.3106
C 1.4057 -0.1965 2.0266
C 2.1195 0.9111 1.6646
C 1.6665 1.7113 0.5825
C 2.4675 2.9053 0.1487
C 3.5634 2.5050 -0.8380
N 0.5801 1.4320 -0.1056
C -0.1409 0.3273 0.2432
C -1.3098 0.0325 -0.4979
H -2.2440 -2.3004 -2.6722
H -2.7289 -3.4533 -1.4334
H -3.9331 -2.8033 -2.5474
H -4.1214 -1.6721 -0.3387
H -3.6243 -0.5249 -1.5694
H -2.3180 -2.7618 1.1143
H -0.2949 -2.2899 2.4341
H 1.7225 -0.8241 2.8498
H 3.0216 1.1917 2.1912
H 2.9137 3.3831 1.0226
H 1.7895 3.6173 -0.3179
H 3.1232 2.0440 -1.7208
H 4.1391 3.3735 -1.1538
H 4.2498 1.7873 -0.3886
H -1.5711 0.7014 -1.3076

Rotational constants (GHz): 1.555, 0.375, 0.321